## Heats of reaction, computed (isolated molecules, 298.15 K, ±0.02 eV)

| reaction | type | heat of reaction (eV) |
| --- | --- | --- |
| OCC#CCCl + ClCl (chlorine) = OCC#CC(Cl)Cl + Cl (hydrogen chloride) | chlorination of a saturated carbon | -1.015 |
| OCC#CCCl + ClCl (chlorine) = OC(Cl)C#CCCl + Cl (hydrogen chloride) | chlorination of a saturated carbon | -1.296 |
| C=CCCOC=O + C (methane) = C=CC (propene) + CCOC=O | exchange of groups with methane | 0.076 |
| C=CCCOC=O + O (water) = CC(O)CCOC=O | addition of water to the C=C bond | -0.541 |
| CNC1CCCOC1 + ClCl (chlorine) = CNC1COCCC1Cl + Cl (hydrogen chloride) | chlorination of a saturated carbon | -1.391 |
| CNC1CCCOC1 + ClCl (chlorine) = CNC1COCC(Cl)C1 + Cl (hydrogen chloride) | chlorination of a saturated carbon | -1.342 |